**Computed conformers (gas phase, atoms numbered as in the SMILES, hydrogens last, ±0.1 kcal/mol)**

**CC(C)/C(=C/C1CCC1)N1CNC[C@H](/C=N/O)[C@H]2CCN[C@H]21**

conformer: shape | relative energy (kcal/mol)
1: C1-C2-C4-C5 -124°; C4-C5-C6-C7 121°; C2-C4-N10-C11 -105°; C13-C14-C15-N16 -7°; C15-N16-O17-H45 -179° | 0.00
2: C1-C2-C4-C5 -13°; C4-C5-C6-C7 -142°; C2-C4-N10-C11 95°; C13-C14-C15-N16 -116°; C15-N16-O17-H45 179° | 2.65
3: C1-C2-C4-C5 16°; C4-C5-C6-C7 167°; C2-C4-N10-C11 -111°; C13-C14-C15-N16 111°; C15-N16-O17-H45 179° | 3.40
4: C1-C2-C4-C5 -130°; C4-C5-C6-C7 -127°; C2-C4-N10-C11 -95°; C13-C14-C15-N16 112°; C15-N16-O17-H45 180° | 3.90
5: C1-C2-C4-C5 -12°; C4-C5-C6-C7 178°; C2-C4-N10-C11 103°; C13-C14-C15-N16 -12°; C15-N16-O17-H45 -178° | 4.92

**CC(C)/C(=C/C1CCC1)N1CNC[C@H](/C=N\O)[C@@H]2CCN[C@H]21**

1: C1-C2-C4-C5 -14°; C4-C5-C6-C7 -148°; C2-C4-N10-C11 113°; C13-C14-C15-N16 78°; C15-N16-O17-H45 179° | 0.00
2: C1-C2-C4-C5 111°; C4-C5-C6-C7 -145°; C2-C4-N10-C11 108°; C13-C14-C15-N16 140°; C15-N16-O17-H45 -178° | 0.09
3: C1-C2-C4-C5 12°; C4-C5-C6-C7 -116°; C2-C4-N10-C11 -116°; C13-C14-C15-N16 132°; C15-N16-O17-H45 -178° | 1.39
4: C1-C2-C4-C5 64°; C4-C5-C6-C7 152°; C2-C4-N10-C11 63°; C13-C14-C15-N16 132°; C15-N16-O17-H45 -178° | 2.81
5: C1-C2-C4-C5 -4°; C4-C5-C6-C7 173°; C2-C4-N10-C11 -46°; C13-C14-C15-N16 133°; C15-N16-O17-H45 -178° | 4.23